**Geometry and vibrations, computed (gas phase, Å, at the energy minimum)**

**CC#C/C=C/C(=O)C[Si](C)(C)C, C10H16OSi**

Vibrational wavenumbers, cm⁻¹: 19, 24, 33, 72, 79, 96, 133, 144, 159, 165, 177, 187, 210, 219, 232, 251, 263, 303, 386, 424, 500, 548, 614, 667, 680, 692, 702, 719, 726, 782, 803, 831, 861, 876, 878, 887, 939, 994, 1052, 1058, 1058, 1138, 1193, 1213, 1290, 1293, 1300, 1310, 1331, 1419, 1449, 1456, 1458, 1460, 1469, 1471, 1477, 1490, 1491, 1649, 1728, 2292, 3025, 3027, 3029, 3045, 3049, 3106, 3110, 3112, 3112, 3113, 3114, 3118, 3122, 3128, 3164, 3184
Zero-point energy: 143.5 kcal/mol
Entropy at 298.15 K (vibrations below 60 cm^-1 counted as 60): 552.4 J/(mol K)
Rotational constants (GHz): 1.514, 0.313, 0.286

28
CC#C/C=C/C(=O)C[Si](C)(C)C
H -0.7343 -1.0837 0.8895
H -0.1767 4.4203 1.2185
C -1.0626 -0.9767 -0.1360
H 1.7821 3.2210 -1.6118
H -0.9314 -6.3258 0.6416
H -1.9773 2.3017 0.0676
H 1.5426 4.1086 1.4480
H 0.0744 3.6455 -1.7559
C -0.7571 -3.3566 -0.5652
Si 0.4710 2.2381 0.2384
C -0.4555 -4.4870 -0.2580
C 1.7222 0.9287 0.6933
C -1.4454 0.3743 -0.6286
H 2.7289 1.3499 0.6880
H 0.6168 2.0382 -2.2192
H 0.7568 -5.8437 0.8013
H -1.4614 1.1848 1.3578
H 1.7063 0.0956 -0.0105
O -1.8252 0.5464 -1.7740
C -1.1149 -2.0393 -0.9547
H 1.5369 0.5281 1.6915
H 0.3579 3.3041 2.4758
H 0.1523 -6.4443 -0.7452
C -1.2782 1.5071 0.3306
C 0.7653 2.8420 -1.4974
H -1.4486 -1.8774 -1.9735
C -0.0989 -5.8469 0.1288
C 0.5540 3.6471 1.4591

**CC(=O)O[C@@H](CN(C)C)c1ccccc1, C12H17NO2**

Vibrational wavenumbers, cm⁻¹: 25, 47, 65, 73, 76, 95, 111, 158, 214, 253, 255, 264, 271, 303, 354, 407, 410, 439, 461, 532, 558, 597, 624, 628, 655, 711, 769, 853, 860, 871, 903, 933, 973, 990, 1007, 1018, 1023, 1049, 1064, 1068, 1071, 1074, 1102, 1107, 1127, 1173, 1189, 1198, 1217, 1242, 1279, 1310, 1312, 1320, 1345, 1359, 1385, 1411, 1418, 1445, 1468, 1480, 1487, 1488, 1488, 1496, 1502, 1514, 1517, 1535, 1635, 1656, 1799, 2929, 2936, 2942, 3064, 3067, 3076, 3090, 3113, 3124, 3140, 3144, 3172, 3181, 3182, 3191, 3199, 3208
Zero-point energy: 171.4 kcal/mol
Entropy at 298.15 K (vibrations below 60 cm^-1 counted as 60): 523.8 J/(mol K)
Rotational constants (GHz): 0.873, 0.378, 0.323

32
CC(=O)O[C@@H](CN(C)C)c1ccccc1
C 0.3006 1.3008 -0.9236
H -0.5884 -4.0645 -1.9652
O -1.8234 -2.0191 -1.0520
C 0.1176 -3.3066 -1.6460
H -0.2906 -2.2640 3.5934
C 1.4537 3.6086 -1.9936
H -0.0184 -0.5254 3.8147
C -0.4777 2.4281 -1.1705
H -2.2238 -0.1497 2.6710
N -0.5417 -1.1536 1.8467
C 0.1172 -1.3713 3.1224
H 0.7242 -3.6857 -0.8254
C -0.6284 -2.0950 -1.1751
H 1.1842 -1.5204 2.9660
O 0.2298 -1.0882 -0.9172
H 1.9000 4.5004 -2.4096
H 3.2914 2.4981 -1.9869
H -0.3165 0.9538 1.6674
H 1.1031 -0.0265 1.2803
C 2.2357 2.4825 -1.7546
H 2.2686 0.4573 -1.0405
H 0.7862 -3.0402 -2.4612
H -2.4841 -0.9351 1.0890
H -0.5186 4.4488 -1.8905
C -1.9758 -1.0223 2.0456
C 0.0157 0.0148 1.1927
H -2.3507 -1.9168 2.5397
H -1.5376 2.4029 -0.9519
H -1.3935 0.0886 -0.4528
C -0.3176 0.0846 -0.2927
C 0.0955 3.5800 -1.7006
C 1.6632 1.3353 -1.2188

**C[Si](C)(C)c1ccc(C=O)nc1N, C9H14N2OSi**

Vibrational wavenumbers, cm⁻¹: 32, 54, 105, 108, 132, 161, 164, 180, 194, 202, 222, 227, 245, 264, 320, 344, 378, 405, 456, 545, 577, 593, 640, 645, 678, 684, 700, 706, 760, 771, 796, 805, 847, 862, 864, 871, 984, 994, 1022, 1066, 1120, 1161, 1245, 1289, 1291, 1299, 1311, 1330, 1378, 1442, 1459, 1462, 1464, 1470, 1476, 1479, 1489, 1612, 1616, 1652, 1760, 2973, 3026, 3028, 3029, 3101, 3110, 3112, 3113, 3115, 3118, 3180, 3221, 3574, 3689
Zero-point energy: 135.5 kcal/mol
Entropy at 298.15 K (vibrations below 60 cm^-1 counted as 60): 510.7 J/(mol K)
Rotational constants (GHz): 1.467, 0.388, 0.340

27
C[Si](C)(C)c1ccc(C=O)nc1N
H 2.7202 1.1326 1.2525
H -0.9375 -1.5601 3.2590
N -1.7537 0.3551 -1.4967
C 2.8389 0.4759 0.3896
C -3.4872 -1.6709 2.3357
H 1.8498 -1.6315 -1.8528
C 1.5974 -0.6229 -2.1819
H 2.0339 2.6994 -1.5853
H 0.4399 2.3306 -2.2016
H 0.6942 -0.6876 -2.7894
C -2.2819 -1.1253 1.6558
C 0.0315 -0.6219 1.5520
C -1.4674 -0.1152 -0.2275
H 3.7115 0.8185 -0.1689
H 2.4100 -0.2604 -2.8137
N -2.5058 -0.6171 0.4378
C 1.0710 2.2629 -1.3137
C -0.1408 -0.0991 0.2724
Si 1.3383 0.5039 -0.7187
H -4.4094 -1.6067 1.7364
H -1.2025 1.1320 -1.8161
C -1.0414 -1.1453 2.2681
H 3.0566 -0.5288 0.7538
H 1.0180 -0.6310 1.9971
O -3.4737 -2.1448 3.4478
H 0.6317 2.8890 -0.5362
H -2.7414 0.4686 -1.6556